Calculated forces (±0.2 kcal/mol/Å), one bond to hydrogen stretched or pressed. Atoms in the order of the SMILES, hydrogens last

| molecule | bond | relaxed length (Å) | length (Å) | force on H, away from its neighbour (kcal/mol/Å) | energy above the relaxed shape (kcal/mol) |
| --- | --- | --- | --- | --- | --- |
| COC(=O)[C@H]1CCC[C@@H]1OS(C)(=O)=O | C7–H22 | 1.087 | 0.957 | 148.7 | 8.5 |
| O=C1[C@H](CCO)CC[C@@H]1c1ccncc1 | C11–H27 | 1.080 | 1.404 | -112.0 | 24.3 |
| C#CCC[C@H](F)[SiH3] | C3–H10 | 1.091 | 1.416 | -101.0 | 22.5 |
| O=CC/N=C\Cl | C3–H9 | 1.092 | 1.421 | -100.2 | 22.4 |
| C=CN[C@H](C(=O)O)c1ccc([N+](=O)[O-])cc1 | C15–H25 | 1.078 | 1.294 | -99.6 | 13.1 |
| CN(/C=C/C(N)=O)CBr | C3–H13 | 1.084 | 0.997 | 90.2 | 3.6 |